**Calculated vibrations (gas phase, harmonic)**

C[C@@H]1C[C@@H](NN)C[C@@H]1[C@H](N)C(=O)[C@H]1NCCC[C@H]1N, C13H27N5O

Frequencies (harmonic, cm-1): 8, 40, 54, 84, 86, 106, 125, 134, 160, 177, 193, 216, 226, 256, 264, 283, 295, 317, 323, 334, 348, 362, 379, 389, 406, 462, 474, 515, 525, 543, 591, 674, 687, 717, 746, 775, 798, 830, 843, 844, 880, 884, 893, 908, 909, 918, 937, 958, 960, 968, 983, 1001, 1014, 1033, 1039, 1072, 1083, 1099, 1106, 1125, 1137, 1145, 1155, 1171, 1180, 1187, 1196, 1214, 1214, 1236, 1241, 1260, 1268, 1288, 1295, 1306, 1317, 1330, 1335, 1346, 1351, 1365, 1368, 1378, 1380, 1389, 1397, 1401, 1404, 1417, 1418, 1438, 1472, 1476, 1486, 1488, 1492, 1501, 1510, 1512, 1512, 1643, 1681, 1682, 1759, 2903, 2931, 2954, 3015, 3037, 3039, 3041, 3043, 3043, 3047, 3051, 3067, 3068, 3090, 3094, 3095, 3100, 3105, 3129, 3417, 3491, 3499, 3522, 3557, 3564, 3576, 3583
Zero-point energy: 1096 kJ/mol
Entropy at 298.15 K (vibrations below 60 cm^-1 counted as 60): 594.8 J/(mol K)
Rotational constants (GHz): 0.656, 0.203, 0.189

C[C@@H]1C[C@@H](NN)C[C@H]1[C@@H](N)C(=O)[C@@H]1NCCC[C@H]1N, C13H27N5O

Frequencies (harmonic, cm-1): 31, 44, 51, 92, 102, 129, 143, 156, 164, 179, 192, 230, 242, 253, 265, 282, 298, 311, 345, 356, 362, 369, 401, 402, 428, 434, 459, 469, 507, 584, 593, 632, 718, 734, 765, 789, 802, 825, 842, 860, 869, 874, 885, 896, 912, 934, 941, 958, 972, 987, 992, 1013, 1021, 1038, 1060, 1067, 1079, 1083, 1099, 1119, 1126, 1143, 1146, 1155, 1159, 1172, 1190, 1198, 1226, 1237, 1242, 1265, 1280, 1293, 1300, 1305, 1317, 1319, 1332, 1342, 1345, 1353, 1368, 1375, 1379, 1393, 1399, 1401, 1407, 1413, 1418, 1424, 1483, 1490, 1491, 1494, 1499, 1503, 1506, 1508, 1509, 1642, 1682, 1692, 1762, 2957, 3016, 3024, 3025, 3029, 3030, 3042, 3050, 3058, 3060, 3063, 3069, 3079, 3088, 3097, 3099, 3103, 3108, 3110, 3416, 3454, 3476, 3488, 3497, 3569, 3571, 3583
Zero-point energy: 1097 kJ/mol
Entropy at 298.15 K (vibrations below 60 cm^-1 counted as 60): 585.1 J/(mol K)
Rotational constants (GHz): 0.651, 0.249, 0.208

C#Cc1cc(S)ccc1C#CCC, C12H10S

Frequencies (harmonic, cm-1): 10, 43, 55, 114, 122, 129, 150, 156, 229, 269, 309, 312, 357, 416, 424, 445, 503, 521, 573, 598, 623, 629, 656, 706, 745, 788, 839, 860, 892, 918, 946, 975, 1032, 1095, 1111, 1121, 1147, 1214, 1273, 1294, 1295, 1302, 1361, 1416, 1428, 1487, 1503, 1512, 1519, 1586, 1635, 2165, 2299, 2719, 3045, 3049, 3080, 3130, 3134, 3187, 3194, 3208, 3462
Zero-point energy: 456 kJ/mol
Entropy at 298.15 K (vibrations below 60 cm^-1 counted as 60): 489.7 J/(mol K)
Rotational constants (GHz): 1.728, 0.318, 0.270

N#CCC(=O)/C=C/CS, C6H7NOS

Frequencies (harmonic, cm-1): 27, 45, 90, 114, 138, 195, 254, 302, 350, 384, 406, 486, 573, 654, 722, 790, 840, 898, 943, 971, 994, 1028, 1092, 1154, 1208, 1234, 1263, 1299, 1321, 1360, 1453, 1478, 1680, 1760, 2300, 2705, 3061, 3068, 3128, 3138, 3174, 3179
Zero-point energy: 307 kJ/mol
Entropy at 298.15 K (vibrations below 60 cm^-1 counted as 60): 424.3 J/(mol K)
Rotational constants (GHz): 2.262, 0.603, 0.512

O=C(C[N+](=O)[O-])[C@@H](O)CCO, C5H9NO5

Frequencies (harmonic, cm-1): 45, 72, 78, 100, 149, 181, 242, 246, 267, 348, 381, 412, 441, 510, 576, 583, 670, 674, 721, 832, 873, 931, 946, 962, 983, 1066, 1089, 1138, 1181, 1225, 1257, 1271, 1321, 1327, 1340, 1369, 1396, 1412, 1448, 1456, 1468, 1473, 1528, 1617, 1783, 3015, 3047, 3063, 3101, 3107, 3119, 3184, 3661, 3850
Zero-point energy: 410 kJ/mol
Entropy at 298.15 K (vibrations below 60 cm^-1 counted as 60): 440.1 J/(mol K)
Rotational constants (GHz): 1.487, 0.976, 0.788

O=C(N[C@@H]1CS[C@H]2CCC[C@H]2C1)c1cccc([N+](=O)[O-])c1, C15H18N2O3S

Frequencies (harmonic, cm-1): 21, 29, 39, 50, 77, 92, 99, 137, 149, 159, 187, 203, 240, 271, 302, 317, 344, 362, 375, 408, 417, 435, 452, 485, 524, 555, 574, 640, 649, 672, 684, 730, 733, 743, 782, 792, 798, 836, 837, 852, 864, 884, 907, 913, 931, 933, 968, 972, 1014, 1016, 1017, 1024, 1049, 1065, 1078, 1097, 1105, 1120, 1145, 1163, 1177, 1187, 1194, 1220, 1242, 1254, 1270, 1275, 1299, 1305, 1312, 1320, 1328, 1335, 1342, 1347, 1365, 1378, 1385, 1389, 1413, 1463, 1477, 1489, 1496, 1501, 1511, 1517, 1560, 1593, 1628, 1668, 1730, 3003, 3036, 3046, 3058, 3064, 3066, 3069, 3073, 3094, 3096, 3102, 3122, 3128, 3203, 3217, 3219, 3237, 3654
Zero-point energy: 836 kJ/mol
Entropy at 298.15 K (vibrations below 60 cm^-1 counted as 60): 588.4 J/(mol K)
Rotational constants (GHz): 0.762, 0.106, 0.101